Conformers, computed (gas phase, atoms numbered as in the SMILES, hydrogens last, from a machine-learned potential, ±0.4 kJ/mol):

O=[N+]([O-])c1[nH]nnc1O[C@@H]1CS[C@@H]2CCC[C@@H]12

conformer  shape                                                 relative energy (kJ/mol)
1          O1-N2-C4-N5 0°; N7-C8-O9-C10 2°; C8-O9-C10-C11 -75°   0.00
2          O1-N2-C4-N5 0°; N7-C8-O9-C10 2°; C8-O9-C10-C11 -159°  1.32

O=[N+]([O-])c1[nH]nnc1O[C@@H]1CS[C@H]2CCC[C@H]21

conformer  shape                                                    relative energy (kJ/mol)
1          O1-N2-C4-N5 -179°; N7-C8-O9-C10 -5°; C8-O9-C10-C11 -73°  0.00
2          O1-N2-C4-N5 179°; N7-C8-O9-C10 4°; C8-O9-C10-C11 -167°   2.54
3          O1-N2-C4-N5 -1°; N7-C8-O9-C10 2°; C8-O9-C10-C11 -165°    7.44

O=[N+]([O-])c1c(B(O)OCCO)ccc2ccccc12

conformer  shape                                                                                                                         relative energy (kJ/mol)
1          O1-N2-C4-C5 130°; C4-C5-B6-O7 135°; C5-B6-O7-H20 -7°; C5-B6-O8-C9 175°; B6-O8-C9-C10 -82°; hydrogen bond O11-H···O3 2.11 Å    0.00
2          O1-N2-C4-C5 -77°; C4-C5-B6-O7 167°; C5-B6-O7-H20 179°; C5-B6-O8-C9 173°; B6-O8-C9-C10 -157°; hydrogen bond O11-H···O1 2.09 Å  1.50
3          O1-N2-C4-C5 -66°; C4-C5-B6-O7 29°; C5-B6-O7-H20 0°; C5-B6-O8-C9 175°; B6-O8-C9-C10 -110°; hydrogen bond O7-H···O1 1.88 Å      8.63
4          O1-N2-C4-C5 94°; C4-C5-B6-O7 0°; C5-B6-O7-H20 -166°; C5-B6-O8-C9 -166°; B6-O8-C9-C10 -73°; hydrogen bond O7-H···O11 1.80 Å    12.09
5          O1-N2-C4-C5 144°; C4-C5-B6-O7 114°; C5-B6-O7-H20 -11°; C5-B6-O8-C9 10°; B6-O8-C9-C10 119°                                     12.96

O=[N+]([O-])c1c(/C=N/O)noc1S[C@@H](Br)c1nnon1

conformer  shape                                                                                               relative energy (kJ/mol)
1          O1-N2-C4-C5 -177°; C4-C5-C6-N7 153°; C6-N7-O8-H21 179°; O10-C11-S12-C13 -2°; C11-S12-C13-Br14 170°  0.00
2          O1-N2-C4-C5 43°; C4-C5-C6-N7 16°; C6-N7-O8-H21 179°; O10-C11-S12-C13 106°; C11-S12-C13-Br14 177°    4.49
3          O1-N2-C4-C5 -127°; C4-C5-C6-N7 12°; C6-N7-O8-H21 180°; O10-C11-S12-C13 83°; C11-S12-C13-Br14 -72°   8.90
4          O1-N2-C4-C5 -134°; C4-C5-C6-N7 16°; C6-N7-O8-H21 179°; O10-C11-S12-C13 -91°; C11-S12-C13-Br14 -70°  10.06